**Bond dissociation enthalpy by substituent, computed (isolated molecules, 298.15 K, ±0.5 kcal/mol)**

substituent	molecule	product	bond dissociation enthalpy (kcal/mol)
vinyl	C=CCC(=O)OC[SiH3]	C=C[CH]C(=O)OC[SiH3] + [H]	81.4
4-methylphenyl	Cc1ccc(CC(=O)OC[SiH3])cc1	Cc1ccc([CH]C(=O)OC[SiH3])cc1 + [H]	83.7
methylthio	CSCC(=O)OC[SiH3]	CS[CH]C(=O)OC[SiH3] + [H]	86.1
carbamoyl	NC(=O)CC(=O)OC[SiH3]	NC(=O)[CH]C(=O)OC[SiH3] + [H]	92.9
fluoromethyl	O=C(CCF)OC[SiH3]	O=C([CH]CF)OC[SiH3] + [H]	95.8
H	CC(=O)OC[SiH3]	[CH2]C(=O)OC[SiH3] + [H]	98.3